# Computed conformers (gas phase, atoms numbered as in the SMILES, hydrogens last, ±0.4 kJ/mol)

## O=C[SiH2]CCc1ccccc1

conformer  shape                                                                     relative energy (kJ/mol)
1          O1-C2-Si3-C4 -78°; C2-Si3-C4-C5 -76°; Si3-C4-C5-C6 51°; C4-C5-C6-C7 69°   0.0
2          O1-C2-Si3-C4 12°; C2-Si3-C4-C5 52°; Si3-C4-C5-C6 51°; C4-C5-C6-C7 69°     1.2
3          O1-C2-Si3-C4 -7°; C2-Si3-C4-C5 -65°; Si3-C4-C5-C6 179°; C4-C5-C6-C7 91°   2.8
4          O1-C2-Si3-C4 2°; C2-Si3-C4-C5 -164°; Si3-C4-C5-C6 -56°; C4-C5-C6-C7 -73°  4.5

## O=C(CB(O)O)OO

conformer  shape                                                                                                                                                 relative energy (kJ/mol)
1          O1-C2-C3-B4 -44°; C2-C3-B4-O5 25°; C3-B4-O5-H11 -2°; C3-B4-O6-H12 3°; O1-C2-O7-O8 0°; hydrogen bond O5-H···O1 2.02 Å; hydrogen bond O8-H···O1 1.84 Å  0.0
2          O1-C2-C3-B4 34°; C2-C3-B4-O5 161°; C3-B4-O5-H11 178°; C3-B4-O6-H12 2°; O1-C2-O7-O8 0°; hydrogen bond O6-H···O1 1.95 Å                                 5.6
3          O1-C2-C3-B4 108°; C2-C3-B4-O5 -144°; C3-B4-O5-H11 3°; C3-B4-O6-H12 -1°; O1-C2-O7-O8 -1°; hydrogen bond O8-H···O1 1.84 Å                               7.4
4          O1-C2-C3-B4 82°; C2-C3-B4-O5 -173°; C3-B4-O5-H11 -179°; C3-B4-O6-H12 180°; O1-C2-O7-O8 -1°; hydrogen bond O8-H···O1 1.82 Å                            11.9
5          O1-C2-C3-B4 101°; C2-C3-B4-O5 40°; C3-B4-O5-H11 -179°; C3-B4-O6-H12 -178°; O1-C2-O7-O8 178°; hydrogen bond O8-H···O5 2.03 Å                           31.5

13
O=C(CB(O)O)OO conformer 1, 0.0 kJ/mol
O -0.4456 -0.4366 -1.6442
C -0.5199 -0.7177 -0.4656
C -0.3945 0.2314 0.6740
B 0.8088 1.2717 0.4863
O 1.2709 1.6104 -0.7332
O 1.3776 1.8863 1.5564
O -0.7225 -1.9763 -0.0529
O -0.8330 -2.8710 -1.1730
H -0.3522 -0.3164 1.6133
H -1.3159 0.8219 0.6846
H 0.8116 1.1337 -1.4335
H 1.0313 1.6020 2.4007
H -0.7166 -2.2393 -1.9128

13
O=C(CB(O)O)OO conformer 2, 5.6 kJ/mol
O -1.0844 -0.8670 1.0608
C -0.9630 -0.2550 0.0338
C 0.1092 0.7384 -0.2877
B 1.5107 0.3735 0.3673
O 2.6119 0.9620 -0.1695
O 1.6273 -0.4535 1.4306
O -1.8087 -0.3707 -1.0163
O -2.8482 -1.3230 -0.6792
H -0.2095 1.6894 0.1506
H 0.1860 0.9030 -1.3597
H 3.4089 0.7180 0.3065
H 0.7628 -0.7983 1.6928
H -3.3031 -1.3169 -1.5299

13
O=C(CB(O)O)OO conformer 3, 7.4 kJ/mol
O 1.8513 -1.0186 -0.3870
C 1.0424 -0.3255 0.1748
C 0.2569 0.8085 -0.3838
B -1.2958 0.4588 -0.5731
O -2.0070 0.9462 -1.6208
O -1.9777 -0.2974 0.3150
O 0.6958 -0.5478 1.4697
O 1.3920 -1.6926 1.9905
H 0.7323 1.1083 -1.3142
H 0.3088 1.6459 0.3162
H -1.4883 1.4569 -2.2401
H -1.4401 -0.6088 1.0465
H 1.9295 -1.9339 1.2062

13
O=C(CB(O)O)OO conformer 4, 11.9 kJ/mol
O 1.7619 -0.6103 -0.9725
C 1.2215 0.0913 -0.1521
C -0.0118 0.9036 -0.3379
B -1.3368 0.0554 -0.1661
O -2.5029 0.6952 -0.4572
O -1.2277 -1.2287 0.2632
O 1.6933 0.2079 1.1063
O 2.8513 -0.6252 1.2827
H -0.0296 1.7310 0.3712
H 0.0105 1.3244 -1.3422
H -3.3007 0.1793 -0.3349
H -2.0469 -1.7152 0.3575
H 2.9180 -1.0086 0.3820

## C#CCC#CCCc1ccccc1

conformer  shape                               relative energy (kJ/mol)
1          C5-C6-C7-C8 64°; C6-C7-C8-C9 89°    0.0
2          C5-C6-C7-C8 63°; C6-C7-C8-C9 86°    1.1
3          C5-C6-C7-C8 180°; C6-C7-C8-C9 87°   2.3
4          C5-C6-C7-C8 -180°; C6-C7-C8-C9 90°  2.5

## C#C[C@@H]1CCC[C@@H]2CC[C@@H](/C=N/O)N[C@@]23CNCC[C@@H]13

conformer  shape                                                                                                                                                                                                            relative energy (kJ/mol)
1          C9-C10-C11-N12 147°; C11-N12-O13-H36 175°; C6 on C7 axial; C11 on C10 axial; C16 on C15 axial; C20 on C15 equatorial; N14 on C15 axial; C7 on C15 equatorial; C3 on C20 axial; hydrogen bond N17-H···N12 2.28 Å  0.0
2          C9-C10-C11-N12 -9°; C11-N12-O13-H36 -179°; C6 on C7 axial; C11 on C10 axial; C16 on C15 axial; C20 on C15 equatorial; N14 on C15 axial; C7 on C15 equatorial; C3 on C20 axial                                    4.3
3          C9-C10-C11-N12 134°; C11-N12-O13-H36 178°                                                                                                                                                                        12.7
4          C9-C10-C11-N12 -4°; C11-N12-O13-H36 -179°                                                                                                                                                                        17.0

## C#C[C@@H]1CCC[C@@H]2CC[C@@H](/C=N\O)N[C@@]23CNCC[C@@H]13

conformer  shape                                                                                                                                                                                                                    relative energy (kJ/mol)
1          C9-C10-C11-N12 -167°; C11-N12-O13-H36 178°; C6 on C7 equatorial; C11 on C10 equatorial; C16 on C15 equatorial; C20 on C15 axial; N14 on C15 axial; C7 on C15 equatorial; C3 on C20 axial                                 0.0
2          C9-C10-C11-N12 -78°; C11-N12-O13-H36 -178°                                                                                                                                                                               4.1
3          C9-C10-C11-N12 177°; C11-N12-O13-H36 -20°; hydrogen bond O13-H···N14 1.83 Å; hydrogen bond N14-H···N17 2.30 Å                                                                                                            6.8
4          C9-C10-C11-N12 78°; C11-N12-O13-H36 14°; C6 on C7 equatorial; C11 on C10 equatorial; C16 on C15 equatorial; C20 on C15 axial; N14 on C15 axial; C7 on C15 equatorial; C3 on C20 axial; hydrogen bond O13-H···N14 1.81 Å  9.2

## C=CC/C=N/OC(=O)CSC

conformer  shape                                                                                         relative energy (kJ/mol)
1          C1-C2-C3-C4 -117°; C2-C3-C4-N5 -113°; C4-N5-O6-C7 -169°; N5-O6-C7-O8 -178°; O6-C7-C9-S10 77°  0.0
2          C1-C2-C3-C4 -116°; C2-C3-C4-N5 -116°; C4-N5-O6-C7 -178°; N5-O6-C7-O8 -3°; O6-C7-C9-S10 -90°   0.1
3          C1-C2-C3-C4 117°; C2-C3-C4-N5 117°; C4-N5-O6-C7 -174°; N5-O6-C7-O8 -2°; O6-C7-C9-S10 -90°     0.2
4          C1-C2-C3-C4 116°; C2-C3-C4-N5 115°; C4-N5-O6-C7 174°; N5-O6-C7-O8 -6°; O6-C7-C9-S10 -92°      0.2
5          C1-C2-C3-C4 116°; C2-C3-C4-N5 114°; C4-N5-O6-C7 -175°; N5-O6-C7-O8 -179°; O6-C7-C9-S10 80°    0.5